Calculated isomers (gas phase, 298.15 K, ±0.01 eV)

C10H14O

| isomer | relative enthalpy (eV) |
| --- | --- |
| C=CCCC(=O)/C=C/C(=C)C | 0.000 |
| C=CCCC(=O)/C=C\C(=C)C | 0.267 |

C13H15F

| isomer | relative enthalpy (eV) |
| --- | --- |
| CC/C=C(/c1ccc(F)cc1)C1CC1 | 0.000 |
| CC/C=C(\c1ccc(F)cc1)C1CC1 | 0.017 |

C11H14BrClN6O2S

| isomer | relative enthalpy (eV) |
| --- | --- |
| Cc1nc(Br)nn1[C@@](c1cnsn1)([C@@H](Cl)[N+](=O)[O-])C(C)(C)C | 0.000 |
| Cc1nc(Br)nn1[C@@](c1cnsn1)([C@H](Cl)[N+](=O)[O-])C(C)(C)C | 0.017 |